Isomers, calculated (isolated molecules, 298.15 K, ±0.8 kJ/mol)

**C8H19NSi**

isomer	relative enthalpy (kJ/mol)
CN(/C=C/C(C)(C)C)C[SiH3]	0.0
CN(/C=C\C(C)(C)C)C[SiH3]	22.8

**C4H8ClFOS**

isomer	relative enthalpy (kJ/mol)
C[S@](=O)C[C@@H](F)CCl	0.0
C[S@](=O)C[C@H](F)CCl	0.3

**C10H16F3N3O3S**

isomer	relative enthalpy (kJ/mol)
CC(C)[C@H](c1cc(F)nn1CC(F)F)[C@@H](O)S(N)(=O)=O	0.0
CC(C)[C@H](c1cc(F)nn1CC(F)F)[C@H](O)S(N)(=O)=O	9.7